Bond lengths and angles, computed (gas phase, atoms numbered as in the SMILES, hydrogens last)

**ON[C@H]1CC[C@H]2CO[C@H](CNc3nnon3)[C@@H]2C1**

bond: length (Å)
O1-N2: 1.438
N2-C3: 1.466
C3-C4: 1.529
C4-C5: 1.531
C5-C6: 1.516
C6-C7: 1.513
C7-O8: 1.437
O8-C9: 1.440
C9-C10: 1.516
C10-N11: 1.455
N11-C12: 1.357
C12:N13: 1.384
N13:N14: 1.259
N14:O15: 1.370
O15:N16: 1.373
C9-C17: 1.523
C17-C18: 1.518
C18-C3: 1.534
C17-C6: 1.525
N16:C12: 1.306

angle: value (degrees)
O1-N2-C3: 107.4
N2-C3-C4: 110.0
N2-C3-C18: 107.5
C4-C3-C18: 112.3
C3-C4-C5: 113.5
C4-C5-C6: 108.6
C5-C6-C7: 119.8
C5-C6-C17: 110.2
C7-C6-C17: 100.4
C6-C7-O8: 105.0
C7-O8-C9: 110.1
O8-C9-C10: 108.5
O8-C9-C17: 104.8
C10-C9-C17: 114.7

**ON[C@H]1CC[C@H]2CSCC[C@H]21**

bond: length (Å)
O1-N2: 1.442
N2-C3: 1.453
C3-C4: 1.537
C4-C5: 1.544
C5-C6: 1.536
C6-C7: 1.522
C7-S8: 1.806
S8-C9: 1.805
C9-C10: 1.521
C10-C11: 1.528
C11-C3: 1.538
C11-C6: 1.535

angle: value (degrees)
O1-N2-C3: 107.6
N2-C3-C4: 109.8
N2-C3-C11: 117.9
C4-C3-C11: 104.5
C3-C4-C5: 105.5
C4-C5-C6: 105.4
C5-C6-C7: 115.5
C5-C6-C11: 104.2
C7-C6-C11: 115.5
C6-C7-S8: 113.9
C7-S8-C9: 96.8
S8-C9-C10: 111.9
C9-C10-C11: 112.5
C10-C11-C3: 112.1

**ON[C@H]1CC[C@H]2NCC[C@]21OC(F)(F)F**

bond: length (Å)
O1-N2: 1.440
N2-C3: 1.454
C3-C4: 1.524
C4-C5: 1.532
C5-C6: 1.528
C6-N7: 1.468
N7-C8: 1.463
C8-C9: 1.528
C9-C10: 1.528
C10-O11: 1.457
O11-C12: 1.333
C12-F13: 1.340
C12-F14: 1.323
C12-F15: 1.343
C10-C3: 1.532
C10-C6: 1.567

angle: value (degrees)
O1-N2-C3: 106.4
N2-C3-C4: 114.4
N2-C3-C10: 111.6
C4-C3-C10: 102.8
C3-C4-C5: 102.1
C4-C5-C6: 104.2
C5-C6-N7: 112.6
C5-C6-C10: 105.1
N7-C6-C10: 106.9
C6-N7-C8: 105.5
N7-C8-C9: 104.6
C8-C9-C10: 102.6
C9-C10-O11: 103.8
C9-C10-C3: 115.2

**ON[C@H]1CC[C@H]2NCC[C@@]21OC(F)(F)F**

bond: length (Å)
O1-N2: 1.436
N2-C3: 1.448
C3-C4: 1.554
C4-C5: 1.558
C5-C6: 1.517
C6-N7: 1.448
N7-C8: 1.486
C8-C9: 1.568
C9-C10: 1.515
C10-O11: 1.460
O11-C12: 1.329
C12-F13: 1.340
C12-F14: 1.325
C12-F15: 1.346
C10-C3: 1.521
C10-C6: 1.527

angle: value (degrees)
O1-N2-C3: 107.5
N2-C3-C4: 110.1
N2-C3-C10: 115.6
C4-C3-C10: 102.4
C3-C4-C5: 107.1
C4-C5-C6: 102.1
C5-C6-N7: 124.5
C5-C6-C10: 104.2
N7-C6-C10: 105.7
C6-N7-C8: 102.4
N7-C8-C9: 108.1
C8-C9-C10: 102.6
C9-C10-O11: 113.3
C9-C10-C3: 127.5

**ON[C@H]1CC[C@@H]2NCC[C@]12OC(F)(F)F**

bond: length (Å)
O1-N2: 1.442
N2-C3: 1.446
C3-C4: 1.524
C4-C5: 1.534
C5-C6: 1.537
C6-N7: 1.464
N7-C8: 1.465
C8-C9: 1.529
C9-C10: 1.535
C10-O11: 1.453
O11-C12: 1.331
C12-F13: 1.325
C12-F14: 1.342
C12-F15: 1.338
C10-C3: 1.543
C10-C6: 1.545

angle: value (degrees)
O1-N2-C3: 107.8
N2-C3-C4: 110.9
N2-C3-C10: 117.4
C4-C3-C10: 103.5
C3-C4-C5: 103.7
C4-C5-C6: 105.6
C5-C6-N7: 113.6
C5-C6-C10: 107.2
N7-C6-C10: 100.5
C6-N7-C8: 105.0
N7-C8-C9: 101.9
C8-C9-C10: 103.7
C9-C10-O11: 113.2
C9-C10-C3: 116.4

**ON[C@H]1CCC[C@H](O)N1**

bond: length (Å)
O1-N2: 1.444
N2-C3: 1.450
C3-C4: 1.517
C4-C5: 1.525
C5-C6: 1.524
C6-C7: 1.517
C7-O8: 1.433
C7-N9: 1.441
N9-C3: 1.460

angle: value (degrees)
O1-N2-C3: 107.1
N2-C3-C4: 108.9
N2-C3-N9: 110.4
C4-C3-N9: 109.2
C3-C4-C5: 110.1
C4-C5-C6: 110.4
C5-C6-C7: 110.7
C6-C7-O8: 106.1
C6-C7-N9: 109.9
O8-C7-N9: 114.1
C7-N9-C3: 114.8